**Geometry (computed, gas phase, Å, at the energy minimum)**

44
C12H22N4O5S
O -0.4808 -3.8641 -0.3341
N 1.4177 -2.8073 3.3586
H 1.3836 2.2227 1.1329
H 0.0054 -3.7235 2.0849
O 0.9429 0.2396 0.6946
C -0.0971 0.9281 -1.3992
C 0.9094 -3.1532 2.1756
C 1.8651 1.3132 0.7714
O -0.9872 1.5326 0.7441
H -0.7807 -1.4304 0.8812
H 2.3330 1.5149 -0.1940
C -1.2874 1.2386 2.1063
O 0.8465 -3.3777 -2.3928
C 1.7620 -2.6502 1.1808
O -0.2737 3.1601 -3.3754
H -0.6677 1.3255 -4.0817
C -1.3844 1.4390 -2.0419
C -0.2909 0.5282 0.0688
C 0.3796 -0.3922 -2.0099
H -1.9206 0.3491 2.1618
H 2.5002 -2.3836 -0.7091
C -0.9970 -0.8295 0.0018
H 0.6543 1.7107 -1.4893
H 0.2720 -0.4388 -3.0904
S 0.3657 -3.0099 -1.1020
H 1.4338 -0.5437 -1.7782
H -1.3665 3.3212 2.6194
N 2.7803 -2.0171 1.7506
H -1.3141 -1.7639 -1.9412
H -2.9192 2.6348 2.1323
N 2.5140 -2.1489 3.0463
H -2.1177 0.6319 -2.1366
H -2.0740 -0.6812 -0.0530
C -1.1484 2.0417 -3.4169
H 3.1332 -1.7881 3.7477
H -0.3654 1.0269 2.6510
C -0.4815 -1.4593 -1.3050
N 1.7103 -2.7561 -0.2067
H -2.1048 2.3168 -3.8691
H -1.8327 2.1941 -1.3941
C -1.9996 2.4380 2.6802
H 2.6327 0.9971 1.4718
H -2.2493 2.2618 3.7254
H -0.7008 3.8522 -2.8669

Structure: CCO[C@@]1(OC)C[C@H](S(=O)(=O)Nc2cn[nH]n2)C[C@H]1CCO

50
C16H28F2O4
C 0.1018 1.6299 3.3475
H -1.0707 -0.5183 1.4300
C 3.5913 0.3631 0.6681
C -1.0087 0.4043 0.8507
H -2.1731 0.2210 -4.3182
O -1.7943 1.3458 -1.1684
H 0.5451 1.5300 4.3377
H 0.5483 2.3288 -0.7747
H -0.7633 -1.7991 -0.8190
H -3.8811 1.2051 0.1114
C 0.4620 0.8619 0.8782
H 1.2930 -0.9688 -1.9677
H -0.9209 1.2621 3.4130
C -1.3599 -1.0092 -2.7335
O 2.5923 0.3494 -0.3412
H 1.3261 -2.8045 -0.7480
O -2.8706 -0.5511 -0.3557
C 1.9681 -2.4212 0.0495
C -0.7640 -0.8371 -1.3357
C 2.1977 -3.4859 1.0948
C 0.5932 2.2800 0.3080
H -0.6840 -1.6069 -3.3482
H 0.0654 2.6880 3.1017
O 1.3401 -1.3229 0.7011
H -3.6415 0.0847 1.4713
H 1.2522 -3.7866 1.5427
H -3.4287 0.8238 -2.3203
C -2.4209 1.2278 -2.4468
H 0.6846 0.6582 -1.9101
F 1.7683 2.8525 0.6998
H 1.9612 1.1965 2.4015
H 3.4113 -0.4066 1.4173
F -0.3885 3.0908 0.7912
C 0.6560 -0.2978 -1.3913
H -2.4997 2.2465 -2.8198
H 2.9096 -2.0985 -0.3999
H 2.8494 -3.1144 1.8838
C 1.2971 -0.1127 -0.0179
C 0.9394 0.8336 2.3489
H -1.6173 1.1572 1.3441
H -4.7962 -0.3173 0.1891
C -1.6288 0.1057 -0.5062
H 2.6618 -4.3618 0.6436
H 4.5354 0.1616 0.1667
H 3.6443 1.3384 1.1480
C -3.8408 0.1544 0.4008
H -0.6802 0.8411 -3.6341
C -1.6202 0.3458 -3.3858
H 0.9579 -0.2110 2.6536
H -2.2993 -1.5563 -2.6514

Structure: CCO[C@@]1(OC)C[C@@H]2CCCO[C@]2(OC)C[C@]1(CC)C(F)F

50
C16H28F2O4
C -2.9936 -1.2089 3.5317
H -1.4023 0.2335 3.6020
C -1.1035 -0.6759 -0.5151
H -0.1044 -3.8547 1.5330
C -1.6362 -0.7036 3.1004
F 2.5969 0.8521 2.2373
C -0.0657 -0.9231 -1.5968
O 0.1230 -1.8803 1.2121
C 3.1875 0.5233 -2.4720
C -0.6383 -3.0604 1.0190
H 3.8396 0.3933 -1.6070
F 0.7818 0.8138 3.4202
H 0.8344 1.2115 -3.9298
H 0.2280 3.9444 1.1160
H -1.9621 0.8217 -2.7855
H -3.7674 -0.5077 3.2252
C 0.5560 0.4468 1.0488
H 2.2816 1.0893 -0.0699
C 1.0327 0.1303 -1.5060
H 3.7238 0.2201 -3.3668
C -0.5360 -0.6680 0.9019
H -0.8539 -1.4240 3.3437
C 0.8170 3.0278 1.1184
C -0.1218 1.8284 1.0528
C 1.5799 0.2606 -0.0934
H -0.8126 1.8595 1.8940
O -1.6919 -0.4950 1.6904
C 1.3766 0.2438 2.3349
H -3.2124 -2.1769 3.0837
H -1.6076 0.2752 -0.6710
H 2.1475 -0.6526 0.0959
H -1.4492 0.5040 -4.4349
H -0.2691 2.4801 -3.3708
H 1.5524 -0.8044 2.5562
H -0.7191 1.9144 0.1490
H 1.4270 3.0243 2.0187
H -1.8796 -1.4405 -0.5564
C -1.1211 0.4863 -3.3944
C -0.6911 -0.9212 -2.9923
H 0.4179 -1.8859 -1.4188
O 2.0430 -0.3097 -2.3925
H -1.6379 -2.9609 1.4417
H -0.7208 -3.3157 -0.0388
C 0.0382 1.4477 -3.2188
H 0.0425 -1.2914 -3.7092
O 0.5580 1.4063 -1.8892
H -3.0296 -1.3117 4.6157
H -1.5430 -1.6041 -3.0115
H 2.9077 1.5741 -2.5553
H 1.4771 3.0641 0.2535

Structure: CCO[C@@]1(OC)C[C@H]2CCCO[C@@]2(OC)C[C@]1(CC)C(F)F

50
C16H28F2O4
H 1.3137 -0.4370 -1.6053
H 1.1333 -1.7363 4.1074
H -1.1853 -0.4438 -2.1364
H 0.4437 4.3900 0.2532
O 0.5102 2.5005 -0.4346
H 1.9472 -0.4911 3.1796
H -1.8748 -3.0043 0.8453
C 0.9689 -0.8603 3.4805
H 0.6255 -2.0880 1.7657
H 1.9529 3.5360 0.6440
H -1.3384 0.9657 -1.1080
H 0.3045 2.1168 -2.9071
C -0.7372 0.0803 -1.2920
C -1.2319 0.7425 1.8247
C -3.9458 -2.6893 0.3130
O -0.0791 -2.0252 -0.2930
H 2.9592 0.6206 -3.1618
O 2.6194 1.5582 -0.6153
H 1.9100 -0.2666 0.7939
C 2.8834 2.2820 -1.8167
C 1.1498 0.5117 0.8719
H 0.4924 -0.0976 4.0892
H -0.8197 -1.6856 2.6512
H 0.5661 0.5830 -3.7343
F -1.7339 1.6670 0.9722
H -4.6680 -1.8752 0.3069
C -0.1851 -0.1901 1.2089
H -2.0728 0.1829 2.2294
F -0.6843 1.4559 2.8557
H 2.5661 2.1570 -3.9303
H 0.0903 -2.2755 -2.3540
C 0.8694 3.4401 0.5648
H 0.4553 3.1712 1.5361
C 0.6982 0.4678 -1.5877
C -0.8136 -0.8417 -0.0763
C 2.3848 1.5429 -3.0468
H 2.4179 3.2697 -1.7606
H -1.4590 -2.7899 -1.6499
H -4.3379 -3.4975 0.9293
O -2.1984 -1.1168 0.0559
H 0.0161 -3.7341 -1.3489
H -3.8307 -3.0526 -0.7067
C -0.3830 -2.7324 -1.4833
C 0.1194 -1.2755 2.2798
H 3.9636 2.4090 -1.8401
C 1.2383 1.2980 -0.4300
H 1.4455 1.1526 1.7005
C 0.9036 1.2049 -2.9026
H -2.7478 -1.8892 1.9001
C -2.6220 -2.2106 0.8623

Structure: CCO[C@@]1(OC)C[C@H]2CCCO[C@]2(OC)C[C@@]1(CC)C(F)F

31
C9H18ClNO2
H -3.0164 1.0031 1.4202
H 1.5254 1.3887 1.1102
C 1.5413 0.3760 0.7109
H -3.0116 1.9129 -0.0944
H -0.6183 -2.1137 0.5978
Cl 1.2051 -3.2914 2.4744
H -2.8058 2.7580 1.4451
H 1.4428 -1.2594 -1.4836
H 0.4344 -3.1972 -0.3111
O -0.8310 0.4518 0.1081
O 0.8460 1.2747 -1.2915
C -1.0732 1.6719 0.7994
H 0.3971 -0.5327 2.3054
H 2.5110 0.2509 0.2257
H -0.5851 -2.2449 -2.3177
C 0.4796 0.2675 -0.3815
H 2.1390 -0.5430 2.5719
C 0.4807 -1.1500 -0.9761
H -0.6285 1.6286 1.7973
H -1.4661 -1.1253 -1.5307
H 0.0721 0.8449 -3.1767
H -1.0726 1.5738 -2.0448
H -0.6135 2.5005 0.2574
H 0.2466 2.5596 -2.7140
C 0.3662 -2.2037 0.1348
C 1.3644 -0.6565 1.8146
C -2.5691 1.8467 0.8977
N -0.5716 -1.2927 -1.9757
C 1.4258 -2.0408 1.2046
H 2.4183 -2.2249 0.7940
C -0.0331 1.5662 -2.3718

Structure: CCO[C@@]1(OC)CC[C@@H](Cl)C[C@H]1N

31
C9H18ClNO2
C 0.0661 0.1417 -1.3224
H -0.5416 2.6102 2.1690
C 1.4088 0.7923 -1.6867
C 2.4496 -0.0035 0.4455
C 2.5765 0.0515 -1.0646
H 2.6538 -0.9571 -1.4699
H -4.4897 -0.7667 0.4596
H -3.3717 -2.1085 0.7325
H 0.4037 -1.8791 -1.5456
H -3.4718 -0.7915 1.9057
H 3.2940 -0.5427 0.8729
H 0.7033 1.4019 2.5250
H -0.7226 0.8180 -1.6563
H 2.4733 1.0158 0.8347
C 1.1366 -0.6822 0.8176
H 1.4187 1.8226 -1.3309
H 1.5143 0.8126 -2.7725
H -2.4665 -0.5333 -0.9725
H -1.0077 0.9191 2.4593
H -2.5437 0.7895 0.2129
C -2.4324 -0.2903 0.0907
O -0.1514 1.3808 0.6243
H 1.0074 -0.7282 1.8981
C -0.0654 0.0303 0.2066
C -3.5069 -1.0345 0.8450
Cl 4.1164 0.8499 -1.5262
C -0.2520 1.5736 2.0242
N -0.1810 -1.1563 -1.9426
H 0.0317 -1.1126 -2.9305
O -1.1778 -0.7058 0.6258
H 1.1279 -1.7175 0.4711

Structure: CCO[C@@]1(OC)CC[C@H](Cl)C[C@H]1N